**Effects of one substituent (calculated, gas phase, 298.15 K, machine-learned potential, ±0.5 kcal/mol)**

**Bond dissociation enthalpy**

substituent,molecule,product,bond dissociation enthalpy (kcal/mol)
dimethylamino,CN(C)c1cc(N)on1,CN(C)c1[c]c(N)on1 + [H],120.8
4-aminophenyl,Nc1ccc(-c2cc(N)on2)cc1,Nc1ccc(-c2[c]c(N)on2)cc1 + [H],121.0
4-nitrophenyl,Nc1cc(-c2ccc([N+](=O)[O-])cc2)no1,Nc1[c]c(-c2ccc([N+](=O)[O-])cc2)no1 + [H],121.4
H,Nc1ccno1,Nc1[c]cno1 + [H],121.9
2-oxopropyl,CC(=O)Cc1cc(N)on1,CC(=O)Cc1[c]c(N)on1 + [H],122.3
propynyl,CC#Cc1cc(N)on1,CC#Cc1[c]c(N)on1 + [H],122.4
ethynyl,C#Cc1cc(N)on1,C#Cc1[c]c(N)on1 + [H],122.6
hydroxy,Nc1cc(O)no1,Nc1[c]c(O)no1 + [H],122.8
chloro,Nc1cc(Cl)no1,Nc1[c]c(Cl)no1 + [H],123.1
trifluoromethyl,Nc1cc(C(F)(F)F)no1,Nc1[c]c(C(F)(F)F)no1 + [H],123.2
carbamoyl,NC(=O)c1cc(N)on1,NC(=O)c1[c]c(N)on1 + [H],123.6
methylsulfonyl,CS(=O)(=O)c1cc(N)on1,CS(=O)(=O)c1[c]c(N)on1 + [H],123.8
carboxy,Nc1cc(C(=O)O)no1,Nc1[c]c(C(=O)O)no1 + [H],123.8

substituent,molecule,product,bond dissociation enthalpy (kcal/mol)
ethynyl,C#CCCC(C)P(=O)(O)O,C#C[CH]CC(C)P(=O)(O)O + [H],89.2
cyano,CC(CCC#N)P(=O)(O)O,CC(C[CH]C#N)P(=O)(O)O + [H],93.9
mercapto,CC(CCS)P(=O)(O)O,CC(C[CH]S)P(=O)(O)O + [H],94.3
dimethylamino,CC(CCN(C)C)P(=O)(O)O,CC(C[CH]N(C)C)P(=O)(O)O + [H],94.5
chloro,CC(CCCl)P(=O)(O)O,CC(C[CH]Cl)P(=O)(O)O + [H],97.3
tert-butyl,CC(CCC(C)(C)C)P(=O)(O)O,CC(C[CH]C(C)(C)C)P(=O)(O)O + [H],98.9
H,CCC(C)P(=O)(O)O,[CH2]CC(C)P(=O)(O)O + [H],101.2

**Hydrolysis of the C(=O)-O bond with O**

substituent,molecule,product,reaction enthalpy (kcal/mol)
fluoro,NC(=O)C(N)C(=O)OCF,NC(=O)C(N)C(=O)O + OCF,-4.3
nitro,NC(=O)C(N)C(=O)OC[N+](=O)[O-],NC(=O)C(N)C(=O)O + O=[N+]([O-])CO,-3.8
bromo,NC(=O)C(N)C(=O)OCBr,NC(=O)C(N)C(=O)O + OCBr,-3.3
methylsulfonyl,CS(=O)(=O)COC(=O)C(N)C(N)=O,CS(=O)(=O)CO + NC(=O)C(N)C(=O)O,-3.1
trifluoromethyl,NC(=O)C(N)C(=O)OCC(F)(F)F,NC(=O)C(N)C(=O)O + OCC(F)(F)F,-2.4
methoxy,COCOC(=O)C(N)C(N)=O,COCO + NC(=O)C(N)C(=O)O,-2.2
formyl,NC(=O)C(N)C(=O)OCC=O,NC(=O)C(N)C(=O)O + O=CCO,-2.1
ethynyl,C#CCOC(=O)C(N)C(N)=O,C#CCO + NC(=O)C(N)C(=O)O,-1.0
vinyl,C=CCOC(=O)C(N)C(N)=O,C=CCO + NC(=O)C(N)C(=O)O,0.0
benzyl,NC(=O)C(N)C(=O)OCCc1ccccc1,NC(=O)C(N)C(=O)O + OCCc1ccccc1,0.1
carboxy,NC(=O)C(N)C(=O)OCC(=O)O,NC(=O)C(N)C(=O)O + O=C(O)CO,0.1
cyclopropyl,NC(=O)C(N)C(=O)OCC1CC1,NC(=O)C(N)C(=O)O + OCC1CC1,0.5
phenyl,NC(=O)C(N)C(=O)OCc1ccccc1,NC(=O)C(N)C(=O)O + OCc1ccccc1,0.9
H,COC(=O)C(N)C(N)=O,CO + NC(=O)C(N)C(=O)O,0.9
methyl,CCOC(=O)C(N)C(N)=O,CCO + NC(=O)C(N)C(=O)O,1.1
ethyl,CCCOC(=O)C(N)C(N)=O,CCCO + NC(=O)C(N)C(=O)O,1.3
isopropyl,CC(C)COC(=O)C(N)C(N)=O,CC(C)CO + NC(=O)C(N)C(=O)O,1.5
dimethylamino,CN(C)COC(=O)C(N)C(N)=O,CN(C)CO + NC(=O)C(N)C(=O)O,2.1
carbamoyl,NC(=O)COC(=O)C(N)C(N)=O,NC(=O)C(N)C(=O)O + NC(=O)CO,2.7
hydroxymethyl,NC(=O)C(N)C(=O)OCCO,NC(=O)C(N)C(=O)O + OCCO,3.9